Calculated positions (Å), a molecule relaxed and distorted. Atoms in the order of the SMILES, hydrogens last

C=CO[C@H](O)/C=C/c1ccc([N+](=O)[O-])cc1

0.425 eV higher:
{"atoms": ["C", "C", "O", "C", "O", "C", "C", "C", "C", "C", "C", "N", "O", "O", "C", "C", "H", "H", "H", "H", "H", "H", "H", "H", "H", "H", "H"],
 "positions": [[-1.386, -2.375, -4.422], [-1.712, -1.229, -3.907], [-1.053, -0.76, -2.758], [-1.535, 0.507, -2.351], [-1.183, 1.519, -3.267], [-0.967, 0.748, -0.992], [-0.174, -0.133, -0.295], [0.413, 0.141, 1.029], [1.288, -0.857, 1.552], [1.888, -0.667, 2.797], [1.592, 0.488, 3.487], [2.184, 0.655, 4.847], [2.954, -0.224, 5.209], [1.881, 1.662, 5.467], [0.708, 1.473, 3.043], [0.113, 1.262, 1.779], [-0.639, -3.076, -3.958], [-1.898, -2.725, -5.38], [-2.377, -0.513, -4.347], [-2.598, 0.51, -2.316], [-0.212, 1.62, -3.243], [-1.215, 1.776, -0.588], [0.076, -1.034, -0.741], [1.543, -1.743, 0.982], [2.599, -1.406, 3.204], [0.475, 2.344, 3.637], [-0.581, 2.013, 1.421]]}

Relaxed:
{"atoms": ["C", "C", "O", "C", "O", "C", "C", "C", "C", "C", "C", "N", "O", "O", "C", "C", "H", "H", "H", "H", "H", "H", "H", "H", "H", "H", "H"],
 "positions": [[-1.398, -2.406, -4.428], [-1.681, -1.214, -3.915], [-1.071, -0.767, -2.774], [-1.518, 0.491, -2.334], [-1.182, 1.509, -3.239], [-0.95, 0.757, -0.975], [-0.178, -0.099, -0.299], [0.407, 0.137, 1.026], [1.292, -0.815, 1.541], [1.881, -0.651, 2.787], [1.566, 0.48, 3.519], [2.177, 0.668, 4.84], [2.95, -0.194, 5.233], [1.878, 1.675, 5.464], [0.687, 1.445, 3.046], [0.113, 1.267, 1.8], [-0.676, -3.061, -3.964], [-1.899, -2.726, -5.326], [-2.386, -0.529, -4.365], [-2.611, 0.502, -2.305], [-0.224, 1.599, -3.233], [-1.205, 1.733, -0.58], [0.046, -1.054, -0.755], [1.525, -1.693, 0.954], [2.568, -1.377, 3.192], [0.466, 2.308, 3.654], [-0.578, 2.013, 1.433]]}